Bond lengths and angles (calculated, isolated molecules, atoms numbered as in the SMILES, hydrogens last):

CC(=O)NC(C)=S:

bond,length (Å)
C1-C2,1.507
C2=O3,1.207
C2-N4,1.394
N4-C5,1.378
C5-C6,1.495
C5=S7,1.637
C1-H8,1.090
C1-H9,1.089
C1-H10,1.084
N4-H11,1.009
C6-H12,1.088
C6-H13,1.084
C6-H14,1.088

angle,value (degrees)
C1-C2-O3,123.7
C1-C2-N4,112.6
O3-C2-N4,123.7
C2-N4-C5,129.8
N4-C5-C6,118.2
N4-C5-S7,118.6
C6-C5-S7,123.2

CC(C)(C)[C@H]1CCC[C@H](OP(=O)(O)O)C1:

bond,length (Å)
C1-C2,1.531
C2-C3,1.529
C2-C4,1.530
C2-C5,1.549
C5-C6,1.532
C6-C7,1.526
C7-C8,1.523
C8-C9,1.514
C9-O10,1.459
O10-P11,1.563
P11=O12,1.458
P11-O13,1.582
P11-O14,1.581
C9-C15,1.520
C15-C5,1.531
C1-H16,1.089
C1-H17,1.091
C1-H18,1.091
C3-H19,1.090
C3-H20,1.090
C3-H21,1.091
C4-H22,1.092
C4-H23,1.089
C4-H24,1.091
C5-H25,1.096
C6-H26,1.089
C6-H27,1.095
C7-H28,1.091
C7-H29,1.092
C8-H30,1.093
C8-H31,1.090
C9-H32,1.090
O13-H33,0.961
O14-H34,0.960
C15-H35,1.089
C15-H36,1.094

angle,value (degrees)
C1-C2-C3,108.9
C1-C2-C4,107.5
C1-C2-C5,109.7
C3-C2-C4,108.8
C3-C2-C5,112.4
C4-C2-C5,109.5
C2-C5-C6,114.2
C2-C5-C15,113.3
C6-C5-C15,108.7
C5-C6-C7,111.4
C6-C7-C8,111.2
C7-C8-C9,111.3
C8-C9-O10,106.0
C8-C9-C15,112.0

O=C1OC[C@H](c2ccccc2)[C@H]1CO:

bond,length (Å)
O1=C2,1.199
C2-O3,1.350
O3-C4,1.440
C4-C5,1.529
C5-C6,1.503
C6:C7,1.397
C7:C8,1.389
C8:C9,1.392
C9:C10,1.389
C10:C11,1.392
C5-C12,1.527
C12-C13,1.519
C13-O14,1.415
C12-C2,1.517
C11:C6,1.393
C4-H15,1.090
C4-H16,1.086
C5-H17,1.092
C7-H18,1.083
C8-H19,1.081
C9-H20,1.081
C10-H21,1.081
C11-H22,1.082
C12-H23,1.095
C13-H24,1.091
C13-H25,1.089
O14-H26,0.961

angle,value (degrees)
O1-C2-O3,122.7
O1-C2-C12,127.3
O3-C2-C12,109.9
C2-O3-C4,109.9
O3-C4-C5,105.6
C4-C5-C6,114.6
C4-C5-C12,101.0
C6-C5-C12,115.8
C5-C6-C7,121.3
C5-C6-C11,120.1
C7-C6-C11,118.6
C6-C7-C8,120.7
C7-C8-C9,120.1
C8-C9-C10,119.6

O=C1OC[C@H](c2ccccc2)[C@@H]1CO:

bond,length (Å)
O1=C2,1.201
C2-O3,1.349
O3-C4,1.441
C4-C5,1.531
C5-C6,1.510
C6:C7,1.394
C7:C8,1.390
C8:C9,1.390
C9:C10,1.391
C10:C11,1.390
C5-C12,1.538
C12-C13,1.522
C13-O14,1.410
C12-C2,1.514
C11:C6,1.397
C4-H15,1.090
C4-H16,1.086
C5-H17,1.089
C7-H18,1.083
C8-H19,1.081
C9-H20,1.081
C10-H21,1.081
C11-H22,1.082
C12-H23,1.094
C13-H24,1.089
C13-H25,1.093
O14-H26,0.964

angle,value (degrees)
O1-C2-O3,122.4
O1-C2-C12,127.6
O3-C2-C12,110.0
C2-O3-C4,109.9
O3-C4-C5,106.2
C4-C5-C6,113.8
C4-C5-C12,100.4
C6-C5-C12,113.2
C5-C6-C7,119.2
C5-C6-C11,122.0
C7-C6-C11,118.7
C6-C7-C8,120.9
C7-C8-C9,120.0
C8-C9-C10,119.6